Reaction thermochemistry, calculated (isolated molecules, 298.15 K, from a machine-learned potential, ±0.6 kcal/mol)

reaction	type	heat of reaction (kcal/mol)
Cc1ccnc(Cl)c1 + ClCl (chlorine) = ClCc1ccnc(Cl)c1 + Cl (hydrogen chloride)	chlorination of a saturated carbon	-25.4
Cc1ccnc(Cl)c1 + ClCl (chlorine) = Cc1cc(Cl)nc(Cl)c1 + Cl (hydrogen chloride)	chlorination of the aromatic ring	-30.1
Cc1ccnc(Cl)c1 + O[N+](=O)[O-] (nitric acid) = Cc1ccnc(Cl)c1[N+](=O)[O-] + O (water)	nitration of the aromatic ring with nitric acid	-22.3
Cc1ccnc(Cl)c1 + O[N+](=O)[O-] (nitric acid) = Cc1cc(Cl)nc([N+](=O)[O-])c1 + O (water)	nitration of the aromatic ring with nitric acid	-27.5
Cc1ccnc(Cl)c1 + ClCl (chlorine) = Cc1cc(Cl)ncc1Cl + Cl (hydrogen chloride)	chlorination of the aromatic ring	-28.8
COc1cnnnc1F + O[N+](=O)[O-] (nitric acid) = COc1c(F)nnnc1[N+](=O)[O-] + O (water)	nitration of the aromatic ring with nitric acid	-17.9
COc1cnnnc1F + ClCl (chlorine) = Fc1nnncc1OCCl + Cl (hydrogen chloride)	chlorination of a saturated carbon	-27.9
COc1cnnnc1F + ClCl (chlorine) = COc1c(F)nnnc1Cl + Cl (hydrogen chloride)	chlorination of the aromatic ring	-25.5
C#CC1CCN(CO)C1 = C#CC1CCN(C=O)C1 + [H][H] (hydrogen)	loss of hydrogen from the alcohol	1.0
C#CC1CCN(CO)C1 + C (methane) = C#C (acetylene) + CC1CCN(CO)C1	exchange of groups with methane	6.7
C#CC1CCN(CO)C1 + ClCl (chlorine) = C#CC1CC(Cl)N(CO)C1 + Cl (hydrogen chloride)	chlorination of a saturated carbon	-37.9
C#CC1CCN(CO)C1 + ClCl (chlorine) = C#CC1CN(CO)CC1Cl + Cl (hydrogen chloride)	chlorination of a saturated carbon	-29.2
C#CC1CCN(CO)C1 + [H][H] (hydrogen) = C=CC1CCN(CO)C1	hydrogenation of the C#C bond to C=C	-40.5